## Reaction thermochemistry, computed (gas phase, 298.15 K, ±0.019 to 0.04 eV)

reaction: type | heat of reaction (eV) | Gibbs energy of reaction (eV) | log10 K
OCC(O)C(O)C=Cc1ccccc1 = OC(C=Cc1ccccc1)C1CO1 + water (O): reverse of the opening of the epoxide with water | 1.040 | 0.574 | -9.7
OC(C=Cc1cccc(Cl)c1)C1CO1 + hydrogen chloride (Cl) = OC(C=Cc1ccccc1)C1CO1 + chlorine (ClCl): reverse of the chlorination of the aromatic ring | 1.242 | 1.219 | -20.6
styrene (C=Cc1ccccc1) + CC(O)C1CO1 = OC(C=Cc1ccccc1)C1CO1 + methane (C): reverse of the exchange of groups with methane | -0.161 | -0.064 | 1.1
OC(C=Cc1ccccc1)C1OC1Cl + hydrogen chloride (Cl) = OC(C=Cc1ccccc1)C1CO1 + chlorine (ClCl): reverse of the chlorination of a saturated carbon | 1.308 | 1.279 | -21.6
OC(CC(Br)c1ccccc1)C1CO1 = OC(C=Cc1ccccc1)C1CO1 + hydrogen bromide (Br): reverse of the addition of hydrogen bromide to the C=C bond | 0.671 | 0.197 | -3.3
OC(C1CO1)C1CC=CCC1c1ccccc1 = OC(C=Cc1ccccc1)C1CO1 + 1,3-butadiene (C=CC=C): reverse of the Diels-Alder reaction with 1,3-butadiene | 1.618 | 0.965 | -16.3
OC(C1CO1)C(Br)C(Br)c1ccccc1 = OC(C=Cc1ccccc1)C1CO1 + bromine (BrBr): reverse of the addition of bromine to the C=C bond | 1.023 | 0.482 | -8.1
O=C(C=Cc1ccccc1)C1CO1 + hydrogen ([H][H]) = OC(C=Cc1ccccc1)C1CO1: reverse of the loss of hydrogen from the alcohol | -0.599 | -0.212 | 3.6
OC(Cl)CC(Br)c1ccc(Cl)cc1 = OC(Cl)C=Cc1ccc(Cl)cc1 + hydrogen bromide (Br): reverse of the addition of hydrogen bromide to the C=C bond | 0.694 | 0.208 | -3.5
OC(O)C=Cc1ccc(Cl)cc1 + hydrogen chloride (Cl) = OC(Cl)C=Cc1ccc(Cl)cc1 + water (O): reverse of the exchange of chlorine for hydroxyl | 0.019 | -0.003 | 0.1
OC(Cl)C(Br)Cc1ccc(Cl)cc1 = OC(Cl)C=Cc1ccc(Cl)cc1 + hydrogen bromide (Br): reverse of the addition of hydrogen bromide to the C=C bond | 0.723 | 0.217 | -3.7
O=C(Cl)C=Cc1ccc(Cl)cc1 + hydrogen ([H][H]) = OC(Cl)C=Cc1ccc(Cl)cc1: reverse of the loss of hydrogen from the alcohol | -0.356 | 0.019 | -0.3
OC(Cl)C1CC=CCC1c1ccc(Cl)cc1 = OC(Cl)C=Cc1ccc(Cl)cc1 + 1,3-butadiene (C=CC=C): reverse of the Diels-Alder reaction with 1,3-butadiene | 1.732 | 1.061 | -17.9
OC(Cl)C=Cc1ccc(Cl)cc1Cl + hydrogen chloride (Cl) = OC(Cl)C=Cc1ccc(Cl)cc1 + chlorine (ClCl): reverse of the chlorination of the aromatic ring | 1.219 | 1.191 | -20.1
OC(Cl)C(O)Cc1ccc(Cl)cc1 = OC(Cl)C=Cc1ccc(Cl)cc1 + water (O): reverse of the addition of water to the C=C bond | 0.547 | 0.021 | -0.4
OC(Cl)C(Br)C(Br)c1ccc(Cl)cc1 = OC(Cl)C=Cc1ccc(Cl)cc1 + bromine (BrBr): reverse of the addition of bromine to the C=C bond | 1.144 | 0.602 | -10.2
OC(F)C1CC=CCC1c1ccc(Cl)cc1 = OC(F)C=Cc1ccc(Cl)cc1 + 1,3-butadiene (C=CC=C): reverse of the Diels-Alder reaction with 1,3-butadiene | 1.710 | 1.049 | -17.7
C=CC(O)F + Cc1ccc(Cl)cc1 = OC(F)C=Cc1ccc(Cl)cc1 + methane (C): reverse of the exchange of groups with methane | -0.298 | -0.181 | 3.1
O=C(F)C=Cc1ccc(Cl)cc1 + hydrogen ([H][H]) = OC(F)C=Cc1ccc(Cl)cc1: reverse of the loss of hydrogen from the alcohol | -0.225 | 0.151 | -2.5
OC(F)CC(Cl)c1ccc(Cl)cc1 = OC(F)C=Cc1ccc(Cl)cc1 + hydrogen chloride (Cl): reverse of the addition of hydrogen chloride to the C=C bond | 0.607 | 0.134 | -2.3
OC(F)C(Br)Cc1ccc(Cl)cc1 = OC(F)C=Cc1ccc(Cl)cc1 + hydrogen bromide (Br): reverse of the addition of hydrogen bromide to the C=C bond | 0.707 | 0.208 | -3.5
OC(F)C=Cc1ccc(Cl)c(Cl)c1 + hydrogen chloride (Cl) = OC(F)C=Cc1ccc(Cl)cc1 + chlorine (ClCl): reverse of the chlorination of the aromatic ring | 1.165 | 1.148 | -19.4
OC(F)(Cl)C=Cc1ccc(Cl)cc1 + hydrogen chloride (Cl) = OC(F)C=Cc1ccc(Cl)cc1 + chlorine (ClCl): reverse of the chlorination of a saturated carbon | 1.391 | 1.355 | -22.9
O=[N+]([O-])c1cc(C=CC(O)F)ccc1Cl + water (O) = OC(F)C=Cc1ccc(Cl)cc1 + nitric acid (O[N+](=O)[O-]): reverse of the nitration of the aromatic ring with nitric acid | 0.984 | 0.933 | -15.8
OC(O)C(Br)Cc1ccco1 = OC(O)C=Cc1ccco1 + hydrogen bromide (Br): reverse of the addition of hydrogen bromide to the C=C bond | 0.657 | 0.175 | -3.0
OC(O)CC(O)c1ccco1 = OC(O)C=Cc1ccco1 + water (O): reverse of the addition of water to the C=C bond | 0.380 | -0.130 | 2.2
OC(O)C=Cc1ccc(Cl)o1 + hydrogen chloride (Cl) = OC(O)C=Cc1ccco1 + chlorine (ClCl): reverse of the chlorination of the aromatic ring | 1.155 | 1.133 | -19.1
OC(O)CC(Cl)c1ccco1 = OC(O)C=Cc1ccco1 + hydrogen chloride (Cl): reverse of the addition of hydrogen chloride to the C=C bond | 0.503 | 0.018 | -0.3
O=[N+]([O-])c1ccc(C=CC(O)O)o1 + water (O) = OC(O)C=Cc1ccco1 + nitric acid (O[N+](=O)[O-]): reverse of the nitration of the aromatic ring with nitric acid | 1.116 | 1.053 | -17.8
2-vinylfuran (C=Cc1ccco1) + CC(O)O = OC(O)C=Cc1ccco1 + methane (C): reverse of the exchange of groups with methane | -0.139 | -0.061 | 1.0
O=C(O)C=Cc1ccco1 + hydrogen ([H][H]) = OC(O)C=Cc1ccco1: reverse of the loss of hydrogen from the alcohol | 0.048 | 0.413 | -7.0
OC(O)C(Br)C(Br)c1ccco1 = OC(O)C=Cc1ccco1 + bromine (BrBr): reverse of the addition of bromine to the C=C bond | 1.044 | 0.523 | -8.8
OC([SiH3])C(Br)CBr = OC([SiH3])C=CBr + hydrogen bromide (Br): reverse of the addition of hydrogen bromide to the C=C bond | 0.831 | 0.353 | -6.0
OC([SiH3])C1CC=CCC1Br = OC([SiH3])C=CBr + 1,3-butadiene (C=CC=C): reverse of the Diels-Alder reaction with 1,3-butadiene | 1.858 | 1.196 | -20.2
OC([SiH3])C=CCl + hydrogen bromide (Br) = OC([SiH3])C=CBr + hydrogen chloride (Cl): reverse of the exchange of bromine for chlorine | -0.057 | -0.051 | 0.9
OC([SiH3])C(Br)C(Br)Br = OC([SiH3])C=CBr + bromine (BrBr): reverse of the addition of bromine to the C=C bond | 1.045 | 0.527 | -8.9
OC([SiH3])CC(O)Br = OC([SiH3])C=CBr + water (O): reverse of the addition of water to the C=C bond | 0.677 | 0.164 | -2.8
OC([SiH3])CCBr = OC([SiH3])C=CBr + hydrogen ([H][H]): reverse of the hydrogenation of the C=C bond | 1.320 | 0.948 | -16.0
OC([SiH3])CC(Cl)Br = OC([SiH3])C=CBr + hydrogen chloride (Cl): reverse of the addition of hydrogen chloride to the C=C bond | 0.565 | 0.104 | -1.8
OC([SiH3])C(Cl)CBr = OC([SiH3])C=CBr + hydrogen chloride (Cl): reverse of the addition of hydrogen chloride to the C=C bond | 0.691 | 0.209 | -3.5
OCC(O)C(O)CF = OCC(O)C=CF + water (O): reverse of the addition of water to the C=C bond | 0.577 | 0.047 | -0.8
OCC(O)CC(F)Cl = OCC(O)C=CF + hydrogen chloride (Cl): reverse of the addition of hydrogen chloride to the C=C bond | 0.761 | 0.287 | -4.8
ethanol (CCO) + OCC=CF = OCC(O)C=CF + methane (C): reverse of the exchange of groups with methane | -0.337 | -0.237 | 4.0
OCC(O)C1CC=CCC1F = OCC(O)C=CF + 1,3-butadiene (C=CC=C): reverse of the Diels-Alder reaction with 1,3-butadiene | 1.915 | 1.238 | -20.9
O=CC(O)C=CF + hydrogen ([H][H]) = OCC(O)C=CF: reverse of the loss of hydrogen from the alcohol | -0.806 | -0.432 | 7.3
OC=CC=CF + water (O) = OCC(O)C=CF: reverse of the loss of water | -0.149 | 0.328 | -5.6
OC(Cl)C(O)C=CF + hydrogen chloride (Cl) = OCC(O)C=CF + chlorine (ClCl): reverse of the chlorination of a saturated carbon | 1.468 | 1.427 | -24.1
OCC(O)(Cl)C=CF + hydrogen chloride (Cl) = OCC(O)C=CF + chlorine (ClCl): reverse of the chlorination of a saturated carbon | 1.530 | 1.476 | -24.9